## Reaction enthalpies from bond strengths (computed, gas phase, 298.15 K, bond dissociation enthalpies in kJ/mol, ±2 kJ/mol)

CC(C)CC(O)CC(N)=O + Br → CC(C)CC(O)Br + CC(N)=O
Broken: C-C in CC(C)CC(O)CC(N)=O 358.2, Br-H in Br 364.7
Formed: C-Br in CC(C)CC(O)Br 292.9, C-H in CC(N)=O 412.2
ΔH = 722.9 - 705.1 = 17.8 kJ/mol